## Calculated bonds broken and formed (isolated molecules, 298.15 K, bond dissociation enthalpies in kcal/mol, from a machine-learned potential, ±0.6 kcal/mol)

OCC=NCOc1ccccc1 + F (hydrogen fluoride) -> FCOc1ccccc1 + N=CCO; broken C-N in OCC=NCOc1ccccc1 79.8, F-H in F (hydrogen fluoride) 136.3; formed C-F in FCOc1ccccc1 115.5, N-H in N=CCO 93.5; ΔH 216.1 - 209.0 = 7.1 kcal/mol

O=[N+]([O-])C=Cc1ccccc1 + N (ammonia) -> Nc1ccc(C=C[N+](=O)[O-])cc1 + [H][H] (hydrogen); broken C-H in O=[N+]([O-])C=Cc1ccccc1 113.2, N-H in N (ammonia) 107.2; formed C-N in Nc1ccc(C=C[N+](=O)[O-])cc1 106.1, H-H in [H][H] (hydrogen) 104.1; ΔH 220.4 - 210.2 = 10.2 kcal/mol

CC(C)(C)C(N)C(=O)NCc1ccccc1 + N (ammonia) -> CN (methylamine) + CC(C)C(N)C(=O)NCc1ccccc1; broken C-C in CC(C)(C)C(N)C(=O)NCc1ccccc1 85.1, N-H in N (ammonia) 107.2; formed C-N in CN (methylamine) 84.2, C-H in CC(C)C(N)C(=O)NCc1ccccc1 95.8; ΔH 192.3 - 180.0 = 12.3 kcal/mol